## Computed electron affinities of radicals (isolated molecules, 298.15 K, ±1.8 kJ/mol)

| radical | anion | electron affinity (kJ/mol) |
| --- | --- | --- |
| [NH]C(=O)CO[SiH2]O | [NH-]C(=O)CO[SiH2]O | 354 |
| NC(=O)[CH]O[SiH2]O | NC(=O)[CH-]O[SiH2]O | 169 |
| NC(=O)CO[SiH2][O] | NC(=O)CO[SiH2][O-] | 403 |
| [CH2]C(=O)OC1CCCCC1S | [CH2-]C(=O)OC1CCCCC1S | 194 |
| CC(=O)OC1CCCCC1[S] | CC(=O)OC1CCCCC1[S-] | 229 |